**Electron affinities of radicals, calculated (isolated molecules, 298.15 K, from a machine-learned potential, ±0.5 kcal/mol)**

{"radical": "O=C(O)N1CCC(c2ccccc2)[CH]C1=O", "anion": "O=C(O)N1CCC(c2ccccc2)[CH-]C1=O", "electron_affinity_kcal_per_mol": 63.6}
{"radical": "O=C1CC(Br)CC[N]1", "anion": "O=C1CC(Br)CC[N-]1", "electron_affinity_kcal_per_mol": 65.6}
{"radical": "O=C(O)N1CCC([S])CC1=O", "anion": "O=C(O)N1CCC([S-])CC1=O", "electron_affinity_kcal_per_mol": 67.1}
{"radical": "O=C(O)N1CCC(S)[CH]C1=O", "anion": "O=C(O)N1CCC(S)[CH-]C1=O", "electron_affinity_kcal_per_mol": 67.4}
{"radical": "O=C(O)N1CCC([N+](=O)[O-])[CH]C1=O", "anion": "O=C(O)N1CCC([N+](=O)[O-])[CH-]C1=O", "electron_affinity_kcal_per_mol": 78.2}
{"radical": "[O]C(=O)N1CCC(c2ccccc2)CC1=O", "anion": "O=C([O-])N1CCC(c2ccccc2)CC1=O", "electron_affinity_kcal_per_mol": 82.6}
{"radical": "[O]C(=O)N1CCC(S)CC1=O", "anion": "O=C([O-])N1CCC(S)CC1=O", "electron_affinity_kcal_per_mol": 85.6}
{"radical": "[O]C(=O)N1CCC([N+](=O)[O-])CC1=O", "anion": "O=C([O-])N1CCC([N+](=O)[O-])CC1=O", "electron_affinity_kcal_per_mol": 91.0}